# Reaction thermochemistry, computed (isolated molecules, 298.15 K, from a machine-learned potential, ±2 kJ/mol)

reaction: ΔH (kJ/mol)
Oc1cnc(Cl)nn1 + Cl = Oc1cncnn1 + ClCl: 114.2
CC#CC1C=CC(Cl)C1 = CC#CC1C=CC=C1 + Cl: 54.5
NCNCC=CBr = NCN=CC=CBr + [H][H]: 71.5
NC(=O)c1cc[nH]n1 = N#Cc1cc[nH]n1 + O: 93.2